**Calculated bonds broken and formed (isolated molecules, 298.15 K, bond dissociation enthalpies in kJ/mol, ±2 kJ/mol)**

COC(=N)CN + hydrogen peroxide (OO) → N=C(O)CN + methyl hydroperoxide (COO): ΔH -14.8 kJ/mol
  broken: C-O in COC(=N)CN 412.5, O-O in hydrogen peroxide (OO) 209.5
  formed: C-O in N=C(O)CN 452.5, O-O in methyl hydroperoxide (COO) 184.3

COCC(=N)OC + chloromethane (CCl) → dimethyl ether (COC) + COC(=N)CCl: ΔH 10.0 kJ/mol
  broken: O-C in COCC(=N)OC 332.2, C-Cl in chloromethane (CCl) 349.7
  formed: O-C in dimethyl ether (COC) 349.5, C-Cl in COC(=N)CCl 322.4